## Conformers, calculated (isolated molecules, atoms numbered as in the SMILES, hydrogens last, machine-learned potential, ±0.4 kJ/mol)

### C[Si](C)(C)[C@H]1[C@H]2NCO[C@@H]2CC[C@@H]1O

conformer: shape | relative energy (kJ/mol)
- 1: C1-Si2-C5-C6 -169°; C12-C13-O14-H35 180°; Si2 on C5 axial; N7 on C6 equatorial; O9 on C10 equatorial; O14 on C13 axial | 0.00
- 2: C1-Si2-C5-C6 -166°; C12-C13-O14-H35 -57°; Si2 on C5 axial; N7 on C6 equatorial; O9 on C10 equatorial; O14 on C13 axial | 3.16
- 3: C1-Si2-C5-C6 -51°; C12-C13-O14-H35 179° | 11.07
- 4: C1-Si2-C5-C6 70°; C12-C13-O14-H35 59° | 14.55

### C[Si](C)(C)[C@H]1[C@@H]2NCO[C@H]2CC[C@H]1O

- 1: C1-Si2-C5-C6 -160°; C12-C13-O14-H35 -53°; Si2 on C5 equatorial; N7 on C6 equatorial; O9 on C10 equatorial; O14 on C13 axial | 0.00
- 2: C1-Si2-C5-C6 -160°; C12-C13-O14-H35 56°; Si2 on C5 equatorial; N7 on C6 equatorial; O9 on C10 equatorial; O14 on C13 axial | 3.86
- 3: C1-Si2-C5-C6 -156°; C12-C13-O14-H35 -56°; Si2 on C5 equatorial; N7 on C6 equatorial; O9 on C10 equatorial; O14 on C13 axial | 9.30
- 4: C1-Si2-C5-C6 -36°; C12-C13-O14-H35 53°; Si2 on C5 equatorial; N7 on C6 equatorial; O9 on C10 equatorial; O14 on C13 axial | 13.63
- 5: C1-Si2-C5-C6 -73°; C12-C13-O14-H35 -59° | 27.30

### C[Si](C)(C)[C@H]1[C@@H]2NCO[C@H]2CC[C@@H]1O

- 1: C1-Si2-C5-C6 73°; C12-C13-O14-H35 51°; Si2 on C5 equatorial; N7 on C6 equatorial; O9 on C10 equatorial; O14 on C13 equatorial | 0.00
- 2: C1-Si2-C5-C6 -39°; C12-C13-O14-H35 50°; Si2 on C5 equatorial; N7 on C6 equatorial; O9 on C10 equatorial; O14 on C13 equatorial | 10.36
- 3: C1-Si2-C5-C6 54°; C12-C13-O14-H35 176° | 18.07
- 4: C1-Si2-C5-C6 56°; C12-C13-O14-H35 -65° | 21.34
- 5: C1-Si2-C5-C6 -73°; C12-C13-O14-H35 -179° | 22.98

### CO[C@H]1C[C@H](SC)C[C@H](NC(C)=O)S1

- 1: C1-O2-C3-C4 169°; C4-C5-S6-C7 168°; C8-C9-N10-C11 135°; C9-N10-C11-C12 174°; O2 on C3 axial; S6 on C5 equatorial; N10 on C9 equatorial | 0.00
- 2: C1-O2-C3-C4 170°; C4-C5-S6-C7 73°; C8-C9-N10-C11 139°; C9-N10-C11-C12 177°; O2 on C3 axial; S6 on C5 equatorial; N10 on C9 equatorial | 0.06
- 3: C1-O2-C3-C4 166°; C4-C5-S6-C7 -65°; C8-C9-N10-C11 156°; C9-N10-C11-C12 -13°; O2 on C3 axial; S6 on C5 equatorial; N10 on C9 equatorial | 7.55
- 4: C1-O2-C3-C4 165°; C4-C5-S6-C7 168°; C8-C9-N10-C11 -58°; C9-N10-C11-C12 -171°; O2 on C3 axial; S6 on C5 equatorial; N10 on C9 equatorial | 13.84
- 5: C1-O2-C3-C4 69°; C4-C5-S6-C7 71°; C8-C9-N10-C11 110°; C9-N10-C11-C12 -179°; O2 on C3 axial; S6 on C5 equatorial; N10 on C9 equatorial | 16.75